Conformers (computed, isolated molecules, atoms numbered as in the SMILES, hydrogens last, ±0.1 kcal/mol):

CC(=O)c1nsnc1C#Cc1nncs1

conformer,shape,ΔE (kcal/mol)
1,C1-C2-C4-N5 0°,0.00
2,C1-C2-C4-N5 167°,3.48
3,C1-C2-C4-N5 180°,3.48
4,C1-C2-C4-N5 171°,4.81

C[C@H](C#N)C(F)F

conformer,shape,ΔE (kcal/mol)
1,C1-C2-C5-F6 -63°,0.00
2,C1-C2-C5-F6 -177°,0.79

C=CO[C@H](/C=C\N(C)C)c1ccc([N+](=O)[O-])cc1

conformer,shape,ΔE (kcal/mol)
1,C1-C2-O3-C4 -3°; C2-O3-C4-C5 -164°; O3-C4-C5-C6 103°; C5-C6-N7-C8 -62°; O3-C4-C10-C11 25°,0.00
2,C1-C2-O3-C4 2°; C2-O3-C4-C5 -77°; O3-C4-C5-C6 150°; C5-C6-N7-C8 -14°; O3-C4-C10-C11 -28°,0.23
3,C1-C2-O3-C4 2°; C2-O3-C4-C5 -76°; O3-C4-C5-C6 157°; C5-C6-N7-C8 -19°; O3-C4-C10-C11 149°,0.25
4,C1-C2-O3-C4 2°; C2-O3-C4-C5 -77°; O3-C4-C5-C6 121°; C5-C6-N7-C8 36°; O3-C4-C10-C11 -37°,0.81
5,C1-C2-O3-C4 1°; C2-O3-C4-C5 -72°; O3-C4-C5-C6 -67°; C5-C6-N7-C8 -161°; O3-C4-C10-C11 158°,1.05

CC(=O)C[C@H](Br)c1nnno1

conformer,shape,ΔE (kcal/mol)
1,C1-C2-C4-C5 -170°; C2-C4-C5-Br6 -174°; C4-C5-C7-N8 22°,0.00
2,C1-C2-C4-C5 -165°; C2-C4-C5-Br6 -175°; C4-C5-C7-N8 18°,0.00
3,C1-C2-C4-C5 161°; C2-C4-C5-Br6 -73°; C4-C5-C7-N8 11°,1.20
4,C1-C2-C4-C5 -175°; C2-C4-C5-Br6 -179°; C4-C5-C7-N8 -149°,1.40

N#CC[C@H]1NC(=O)[C@@H]1Br

conformer,shape,ΔE (kcal/mol)
1,C2-C3-C4-N5 67°,0.00
2,C2-C3-C4-N5 -55°,0.56
3,C2-C3-C4-N5 -171°,0.92

CP(C)/C(=N\O)c1cccc(N[C@H](Cl)c2ncoc2CCO)c1

conformer,shape,ΔE (kcal/mol)
1,C1-P2-C4-N5 157°; C4-N5-O6-H30 174°; P2-C4-C7-C8 -51°; C10-C11-N12-C13 -7°; C11-N12-C13-Cl14 -67°,0.00
2,C1-P2-C4-N5 57°; C4-N5-O6-H30 180°; P2-C4-C7-C8 153°; C10-C11-N12-C13 -12°; C11-N12-C13-Cl14 -68°; hydrogen bond N12-H···O22 1.94 Å,3.92
3,C1-P2-C4-N5 -43°; C4-N5-O6-H30 179°; P2-C4-C7-C8 -31°; C10-C11-N12-C13 -4°; C11-N12-C13-Cl14 -67°,6.06
4,C1-P2-C4-N5 -71°; C4-N5-O6-H30 -176°; P2-C4-C7-C8 99°; C10-C11-N12-C13 8°; C11-N12-C13-Cl14 -74°,6.66
5,C1-P2-C4-N5 -55°; C4-N5-O6-H30 -176°; P2-C4-C7-C8 52°; C10-C11-N12-C13 168°; C11-N12-C13-Cl14 -161°,6.73